## Conformers (computed, isolated molecules, atoms numbered as in the SMILES, hydrogens last, machine-learned potential, ±0.1 kcal/mol)

### FC(F)(F)O[C@@]1(Br)CCOCCC[C@]1(Cl)/C=N/c1nnn[nH]1

{"conformer": "1", "shape": "F1-C2-O5-C6 167°; C2-O5-C6-Br7 -84°; C13-C14-C16-N17 2°; C16-N17-C18-N19 -9°", "energy_above_the_lowest_kcal_per_mol": 0.00}
{"conformer": "2", "shape": "F1-C2-O5-C6 168°; C2-O5-C6-Br7 -83°; C13-C14-C16-N17 106°; C16-N17-C18-N19 17°", "energy_above_the_lowest_kcal_per_mol": 0.66}
{"conformer": "3", "shape": "F1-C2-O5-C6 42°; C2-O5-C6-Br7 -82°; C13-C14-C16-N17 103°; C16-N17-C18-N19 20°", "energy_above_the_lowest_kcal_per_mol": 1.41}
{"conformer": "4", "shape": "F1-C2-O5-C6 42°; C2-O5-C6-Br7 -82°; C13-C14-C16-N17 -22°; C16-N17-C18-N19 -14°", "energy_above_the_lowest_kcal_per_mol": 1.52}
{"conformer": "5", "shape": "F1-C2-O5-C6 -75°; C2-O5-C6-Br7 -78°; C13-C14-C16-N17 -161°; C16-N17-C18-N19 -10°", "energy_above_the_lowest_kcal_per_mol": 1.90}

### FC(F)(F)O[C@@]1(C#Cc2ccns2)CCNC1

{"conformer": "1", "shape": "F1-C2-O5-C6 40°; C2-O5-C6-C7 -81°", "energy_above_the_lowest_kcal_per_mol": 0.00}
{"conformer": "2", "shape": "F1-C2-O5-C6 -161°; C2-O5-C6-C7 -41°", "energy_above_the_lowest_kcal_per_mol": 0.19}
{"conformer": "3", "shape": "F1-C2-O5-C6 -41°; C2-O5-C6-C7 -42°", "energy_above_the_lowest_kcal_per_mol": 0.29}
{"conformer": "4", "shape": "F1-C2-O5-C6 162°; C2-O5-C6-C7 48°", "energy_above_the_lowest_kcal_per_mol": 1.00}
{"conformer": "5", "shape": "F1-C2-O5-C6 -159°; C2-O5-C6-C7 -49°", "energy_above_the_lowest_kcal_per_mol": 2.01}

### FC(F)(F)O[C@@]1(C(F)(F)F)CC[C@H]2SCO[C@@H]21

{"conformer": "1", "shape": "F1-C2-O5-C6 167°; C2-O5-C6-C7 160°; O5-C6-C7-F8 -58°", "energy_above_the_lowest_kcal_per_mol": 0.00}
{"conformer": "2", "shape": "F1-C2-O5-C6 36°; C2-O5-C6-C7 67°; O5-C6-C7-F8 -67°", "energy_above_the_lowest_kcal_per_mol": 0.61}
{"conformer": "3", "shape": "F1-C2-O5-C6 -41°; C2-O5-C6-C7 -58°; O5-C6-C7-F8 -169°", "energy_above_the_lowest_kcal_per_mol": 1.26}

### FC(F)(F)O[C@@]1(C(F)(F)F)CC[C@H]2SCO[C@H]21

{"conformer": "1", "shape": "F1-C2-O5-C6 -69°; C2-O5-C6-C7 -121°; O5-C6-C7-F8 70°", "energy_above_the_lowest_kcal_per_mol": 0.00}
{"conformer": "2", "shape": "F1-C2-O5-C6 -37°; C2-O5-C6-C7 -65°; O5-C6-C7-F8 72°", "energy_above_the_lowest_kcal_per_mol": 0.48}
{"conformer": "3", "shape": "F1-C2-O5-C6 -164°; C2-O5-C6-C7 -56°; O5-C6-C7-F8 -171°", "energy_above_the_lowest_kcal_per_mol": 0.66}
{"conformer": "4", "shape": "F1-C2-O5-C6 79°; C2-O5-C6-C7 -69°; O5-C6-C7-F8 -161°", "energy_above_the_lowest_kcal_per_mol": 1.43}
{"conformer": "5", "shape": "F1-C2-O5-C6 -89°; C2-O5-C6-C7 65°; O5-C6-C7-F8 -69°", "energy_above_the_lowest_kcal_per_mol": 1.51}

### FC(F)(F)O[C@@]1(C(F)(F)F)CCC[C@@H]2CCCC[C@@H]21

{"conformer": "1", "shape": "F1-C2-O5-C6 -52°; C2-O5-C6-C7 71°; O5-C6-C7-F8 34°; O5 on C6 axial; C7 on C6 equatorial; C15 on C14 equatorial; C18 on C19 axial; C13 on C14 axial; C6 on C19 equatorial", "energy_above_the_lowest_kcal_per_mol": 0.00}
{"conformer": "2", "shape": "F1-C2-O5-C6 92°; C2-O5-C6-C7 -66°; O5-C6-C7-F8 177°; O5 on C6 axial; C7 on C6 equatorial; C15 on C14 equatorial; C18 on C19 axial; C13 on C14 axial; C6 on C19 equatorial", "energy_above_the_lowest_kcal_per_mol": 0.56}
{"conformer": "3", "shape": "F1-C2-O5-C6 77°; C2-O5-C6-C7 75°; O5-C6-C7-F8 -89°", "energy_above_the_lowest_kcal_per_mol": 5.59}
{"conformer": "4", "shape": "F1-C2-O5-C6 49°; C2-O5-C6-C7 61°; O5-C6-C7-F8 163°", "energy_above_the_lowest_kcal_per_mol": 5.91}
{"conformer": "5", "shape": "F1-C2-O5-C6 89°; C2-O5-C6-C7 -64°; O5-C6-C7-F8 -59°", "energy_above_the_lowest_kcal_per_mol": 6.34}

### FC(F)(F)O[C@@]1(C(F)(F)F)CCC[C@H]2CCCC[C@H]21

{"conformer": "1", "shape": "F1-C2-O5-C6 56°; C2-O5-C6-C7 -115°; O5-C6-C7-F8 -57°; O5 on C6 equatorial; C7 on C6 axial; C15 on C14 equatorial; C18 on C19 axial; C13 on C14 axial; C6 on C19 equatorial", "energy_above_the_lowest_kcal_per_mol": 0.00}
{"conformer": "2", "shape": "F1-C2-O5-C6 -85°; C2-O5-C6-C7 58°; O5-C6-C7-F8 168°; O5 on C6 equatorial; C7 on C6 axial; C15 on C14 equatorial; C18 on C19 axial; C13 on C14 axial; C6 on C19 equatorial", "energy_above_the_lowest_kcal_per_mol": 1.09}
{"conformer": "3", "shape": "F1-C2-O5-C6 49°; C2-O5-C6-C7 -74°; O5-C6-C7-F8 91°; O5 on C6 axial; C7 on C6 equatorial; C15 on C14 axial; C18 on C19 equatorial; C13 on C14 equatorial; C6 on C19 axial", "energy_above_the_lowest_kcal_per_mol": 1.89}
{"conformer": "4", "shape": "F1-C2-O5-C6 -171°; C2-O5-C6-C7 -74°; O5-C6-C7-F8 79°; O5 on C6 equatorial; C7 on C6 axial; C15 on C14 equatorial; C18 on C19 axial; C13 on C14 axial; C6 on C19 equatorial", "energy_above_the_lowest_kcal_per_mol": 2.27}